One bond to hydrogen stretched or pressed, calculated positions (Å) and forces (eV/Å, ±0.009). Atoms in the order of the SMILES, hydrogens last

| molecule | bond | relaxed length (Å) | length (Å) | force on H, away from its neighbour (eV/Å) | energy above the relaxed shape (eV) |
| --- | --- | --- | --- | --- | --- |
| CS[C@H]1C[C@H]1/C=C/c1cccs1 | C10–H23 | 1.079 | 1.187 | -2.846 | 0.171 |

CS[C@H]1C[C@H]1/C=C/c1cccs1:

atom x y z Fx Fy Fz
C1 -0.968 2.214 -2.100 -0.012 0.018 0.009
S2 0.397 1.419 -2.967 0.009 0.007 0.006
C3 -0.193 -0.249 -2.976 -0.011 0.002 -0.014
C4 0.818 -1.345 -2.827 -0.016 -0.008 0.009
C5 -0.176 -1.102 -1.716 0.024 0.011 -0.021
C6 0.277 -0.548 -0.433 -0.016 -0.017 0.034
C7 -0.247 -0.903 0.749 0.000 -0.002 -0.028
C8 0.153 -0.381 2.043 0.019 0.018 0.008
C9 -0.355 -0.744 3.265 -0.092 -0.077 0.080
C10 0.238 -0.046 4.350 -0.634 -0.331 2.550
C11 1.189 0.841 3.936 -0.007 -0.001 0.096
S12 1.368 0.831 2.231 -0.007 -0.001 0.002
H13 -1.079 1.796 -1.101 0.002 -0.003 -0.006
H14 -1.896 2.103 -2.656 0.001 -0.005 -0.004
H15 -0.726 3.272 -2.023 0.001 -0.013 -0.002
H16 -1.016 -0.438 -3.653 0.004 0.005 0.009
H17 0.702 -2.230 -3.432 0.002 -0.004 -0.003
H18 1.837 -1.043 -2.634 0.010 0.000 0.001
H19 -0.991 -1.809 -1.647 -0.011 -0.008 0.005
H20 1.074 0.187 -0.476 0.007 0.010 -0.003
H21 -1.042 -1.641 0.778 0.001 0.001 0.005
H22 -1.129 -1.490 3.372 0.020 0.017 -0.005
H23 -0.054 -0.207 5.489 0.700 0.380 -2.732
H24 1.793 1.499 4.536 0.006 0.004 0.004